## Isomers of C7H11F3S (computed, gas phase, 298.15 K, machine-learned potential, ±0.9 kJ/mol)

isomer	enthalpy above the lowest of these (kJ/mol)
FC(F)(F)[C@H]1CCC[C@@H](S)C1	0
FC(F)(F)[C@H]1CCC[C@H](S)C1	3